Calculated reaction energies (isolated molecules, 298.15 K, ±0.6 kcal/mol)

| reaction | ΔH (kcal/mol) | ΔG (kcal/mol) |
| --- | --- | --- |
| CCNC(=O)COC + chlorine, ClCl → CCNC(=O)C(Cl)OC + hydrogen chloride, Cl | -30.4 | -29.4 |
| CCNC(=O)COC + methane, C → ethane, CC + CNC(=O)COC | 4.6 | 3.3 |
| OCCCCCC(F)F → C=CCCCC(F)F + water, O | 8.2 | -2.7 |
| OCCCCCC(F)F + chlorine, ClCl → OCCC(Cl)CCC(F)F + hydrogen chloride, Cl | -32.2 | -31.0 |
| O=CC1CCC(Br)C1 + chlorine, ClCl → O=CC1CC(Cl)C(Br)C1 + hydrogen chloride, Cl | -30.2 | -29.5 |
| O=CC1CCC(Br)C1 + chlorine, ClCl → O=CC1CC(Br)CC1Cl + hydrogen chloride, Cl | -28.7 | -28.1 |
| CCN=CCC(=O)OC + water, O → CCN=CCC(=O)O + methanol, CO | 3.6 | 2.8 |
| CCN=CCC(=O)OC + chlorine, ClCl → COC(=O)CC=NC(C)Cl + hydrogen chloride, Cl | -32.9 | -32.1 |
| CCCCCO[N+](=O)[O-] + methane, C → ethane, CC + CCCCO[N+](=O)[O-] | 2.7 | 1.9 |
| CCCCCO[N+](=O)[O-] + water, O → CCCCCO + nitric acid, O[N+](=O)[O-] | 6.9 | 5.6 |
| N#CC1CC(S)CO1 + chlorine, ClCl → N#CC1CC(S)(Cl)CO1 + hydrogen chloride, Cl | -27.8 | -27.3 |
| N#CC1CC(S)CO1 + chlorine, ClCl → N#CC1(Cl)CC(S)CO1 + hydrogen chloride, Cl | -28.7 | -28.5 |
| Cc1nccn1C(F)F + nitric acid, O[N+](=O)[O-] → Cc1nc([N+](=O)[O-])cn1C(F)F + water, O | -27.0 | -25.7 |
| Cc1nccn1C(F)F + chlorine, ClCl → Cc1ncc(Cl)n1C(F)F + hydrogen chloride, Cl | -25.4 | -24.9 |
| OC1C2C=CC12 + hydrogen chloride, Cl → OC1C2CC(Cl)C12 | -29.3 | -18.4 |
| OC1C2C=CC12 + chlorine, ClCl → OC1C2C=CC12Cl + hydrogen chloride, Cl | -28.9 | -28.5 |